Computed positions (Å), relaxed molecules. Atoms in the order of the SMILES, hydrogens last

11
C3H3N3O2
O 1.592 -1.638 -0.952
C 0.737 -1.474 -0.141
O 0.285 -2.380 0.709
N 0.081 -0.217 0.004
C 0.291 0.932 -0.682
C -0.605 1.806 -0.135
N -1.312 1.164 0.846
N -0.895 -0.055 0.927
H -0.412 -1.976 1.253
H 1.030 1.001 -1.457
H -0.789 2.836 -0.372

Bonds of each atom but hydrogen, with their lengths:
O1: C2 1.190
C2: O1 1.190, O3 1.322, N4 1.425
O3: C2 1.322, H9 0.972
N4: C2 1.425, C5 1.355, N8 1.353
C5: N4 1.355, C6 1.366, H10 1.073
C6: C5 1.366, N7 1.369, H11 1.073
N7: C6 1.369, N8 1.291
N8: N4 1.353, N7 1.291

Double bond: O1=C2
Aromatic bonds: N4:C5, N4:N8, C5:C6, C6:N7, N7:N8

SMILES: O=C(O)n1ccnn1


29
C8H18O2Si
C -0.462 1.941 3.302
C 0.308 1.639 2.044
O 1.358 2.194 1.794
C -0.302 0.595 1.128
C 0.373 0.469 -0.236
C -0.111 1.557 -1.189
O -0.113 2.857 -0.618
Si 0.153 -1.256 -0.973
C -1.668 -1.673 -1.065
C 1.025 -2.492 0.124
C 0.900 -1.309 -2.684
H -0.785 1.022 3.791
H 0.144 2.537 3.977
H -1.359 2.499 3.031
H -1.365 0.824 1.019
H -0.260 -0.343 1.694
H 1.451 0.606 -0.085
H 0.494 1.544 -2.101
H -1.147 1.374 -1.480
H 0.711 2.961 -0.134
H -2.134 -1.654 -0.078
H -1.813 -2.674 -1.477
H -2.209 -0.973 -1.703
H 2.086 -2.253 0.217
H 0.602 -2.523 1.129
H 0.947 -3.496 -0.295
H 0.840 -2.316 -3.098
H 0.384 -0.637 -3.370
H 1.953 -1.021 -2.662

Bonds of each atom but hydrogen, with their lengths:
C1: C2 1.506, H12 1.090, H13 1.085, H14 1.091
C2: C1 1.506, O3 1.214, C4 1.517
O3: C2 1.214
C4: C2 1.517, C5 1.527, H15 1.093, H16 1.096
C5: C4 1.527, C6 1.525, Si8 1.889, H17 1.097
C6: C5 1.525, O7 1.420, H18 1.095, H19 1.092
O7: C6 1.420, H20 0.961
Si8: C5 1.889, C9 1.870, C10 1.869, C11 1.868
C9: Si8 1.870, H21 1.092, H22 1.092, H23 1.091
C10: Si8 1.869, H24 1.092, H25 1.091, H26 1.091
C11: Si8 1.868, H27 1.090, H28 1.090, H29 1.092

Double bond: C2=O3

SMILES: CC(=O)C[C@H](CO)[Si](C)(C)C